One bond to hydrogen stretched or pressed: calculated positions (Å) and forces (eV/Å, ±0.009); atoms in the order of the SMILES, hydrogens last

| molecule | bond | relaxed length (Å) | length (Å) | force on H, away from its neighbour (eV/Å) | energy above the relaxed shape (eV) |
| --- | --- | --- | --- | --- | --- |
| COc1ccc(CC(=O)NCC(C)=O)cc1 | C11–H25 | 1.09 | 1.42 | -4.26 | 0.95 |
| COc1ccc([C@@H](O)/C=C/C#N)cc1 | C5–H19 | 1.08 | 0.95 | 6.62 | 0.38 |

# COc1ccc(CC(=O)NCC(C)=O)cc1

| atom | x (Å) | y (Å) | z (Å) | Fx (eV/Å) | Fy (eV/Å) | Fz (eV/Å) |
| --- | --- | --- | --- | --- | --- | --- |
| C1 | 4.51 | 0.57 | 1.40 | 0.01 | 0.00 | 0.01 |
| O2 | 3.59 | -0.39 | 1.88 | -0.02 | -0.01 | 0.00 |
| C3 | 2.27 | -0.07 | 1.82 | 0.02 | 0.02 | 0.01 |
| C4 | 1.78 | 1.16 | 1.38 | 0.01 | 0.00 | -0.01 |
| C5 | 0.40 | 1.38 | 1.36 | -0.02 | 0.03 | -0.02 |
| C6 | -0.50 | 0.40 | 1.76 | 0.01 | -0.03 | 0.00 |
| C7 | -1.98 | 0.62 | 1.66 | 0.01 | 0.01 | -0.02 |
| C8 | -2.62 | 0.23 | 0.33 | -0.16 | 0.05 | 0.11 |
| O9 | -3.83 | 0.23 | 0.19 | 0.07 | 0.00 | 0.01 |
| N10 | -1.78 | -0.08 | -0.68 | -0.24 | -0.19 | -0.48 |
| C11 | -2.28 | -0.41 | -1.98 | -1.71 | -2.73 | 0.45 |
| C12 | -1.14 | -0.61 | -2.95 | -0.15 | -0.32 | -0.03 |
| C13 | -1.51 | -1.05 | -4.33 | 0.00 | 0.00 | -0.01 |
| O14 | 0.01 | -0.45 | -2.60 | -0.03 | 0.03 | 0.05 |
| C15 | 0.02 | -0.82 | 2.20 | 0.01 | 0.01 | 0.00 |
| C16 | 1.38 | -1.06 | 2.24 | 0.00 | -0.03 | -0.01 |
| H17 | 4.31 | 0.81 | 0.35 | 0.00 | 0.00 | -0.01 |
| H18 | 4.47 | 1.48 | 1.99 | -0.01 | 0.01 | 0.00 |
| H19 | 5.49 | 0.12 | 1.49 | 0.01 | -0.01 | 0.00 |
| H20 | 2.45 | 1.94 | 1.06 | 0.00 | 0.00 | 0.00 |
| H21 | 0.03 | 2.34 | 1.01 | 0.01 | -0.01 | 0.01 |
| H22 | -2.51 | 0.06 | 2.42 | -0.01 | 0.00 | 0.00 |
| H23 | -2.23 | 1.67 | 1.81 | 0.00 | 0.00 | 0.01 |
| H24 | -0.78 | -0.05 | -0.56 | 0.04 | -0.09 | 0.00 |
| H25 | -3.08 | -1.58 | -1.95 | 2.39 | 3.52 | -0.16 |
| H26 | -2.93 | 0.38 | -2.36 | -0.24 | -0.32 | 0.07 |
| H27 | -1.77 | -2.11 | -4.31 | 0.00 | 0.03 | 0.01 |
| H28 | -0.67 | -0.90 | -5.01 | 0.01 | 0.01 | 0.00 |
| H29 | -2.39 | -0.51 | -4.69 | 0.00 | 0.00 | 0.00 |
| H30 | -0.66 | -1.60 | 2.52 | 0.00 | 0.00 | 0.01 |
| H31 | 1.78 | -2.00 | 2.58 | 0.00 | 0.01 | 0.00 |

# COc1ccc([C@@H](O)/C=C/C#N)cc1

| atom | x (Å) | y (Å) | z (Å) | Fx (eV/Å) | Fy (eV/Å) | Fz (eV/Å) |
| --- | --- | --- | --- | --- | --- | --- |
| C1 | -0.44 | 2.29 | 3.84 | -0.02 | -0.03 | -0.03 |
| O2 | -1.11 | 1.24 | 3.16 | 0.02 | 0.03 | 0.01 |
| C3 | -0.52 | 0.77 | 2.04 | -0.05 | -0.01 | 0.04 |
| C4 | -1.21 | -0.25 | 1.38 | 0.10 | 0.09 | 0.01 |
| C5 | -0.70 | -0.81 | 0.22 | 3.19 | 4.62 | 3.01 |
| C6 | 0.52 | -0.36 | -0.30 | 0.05 | 0.10 | 0.08 |
| C7 | 1.08 | -0.98 | -1.56 | 0.00 | 0.03 | 0.01 |
| O8 | 1.20 | -2.39 | -1.46 | 0.00 | -0.03 | 0.01 |
| C9 | 0.20 | -0.67 | -2.73 | 0.00 | 0.01 | 0.00 |
| C10 | -0.40 | -1.60 | -3.47 | 0.00 | 0.01 | -0.01 |
| C11 | -1.24 | -1.25 | -4.57 | 0.00 | -0.01 | 0.02 |
| N12 | -1.92 | -0.98 | -5.47 | -0.01 | 0.01 | -0.02 |
| C13 | 1.20 | 0.65 | 0.37 | 0.04 | 0.01 | -0.02 |
| C14 | 0.69 | 1.22 | 1.53 | 0.01 | -0.03 | -0.04 |
| H15 | 0.54 | 1.98 | 4.19 | 0.02 | 0.00 | 0.00 |
| H16 | -1.06 | 2.53 | 4.70 | -0.01 | 0.01 | 0.02 |
| H17 | -0.34 | 3.17 | 3.21 | 0.01 | 0.00 | 0.00 |
| H18 | -2.15 | -0.59 | 1.79 | 0.00 | -0.01 | 0.00 |
| H19 | -1.17 | -1.50 | -0.23 | -3.33 | -4.80 | -3.11 |
| H20 | 2.06 | -0.53 | -1.75 | 0.00 | 0.00 | 0.00 |
| H21 | 1.61 | -2.58 | -0.61 | 0.00 | 0.00 | -0.01 |
| H22 | 0.07 | 0.38 | -2.96 | 0.00 | 0.00 | 0.00 |
| H23 | -0.27 | -2.65 | -3.26 | 0.00 | -0.01 | 0.00 |
| H24 | 2.15 | 1.00 | -0.02 | 0.00 | 0.00 | 0.01 |
| H25 | 1.25 | 2.01 | 2.02 | 0.00 | 0.01 | 0.01 |